Enthalpies of isomers (computed, gas phase, 298.15 K):

C9H17ClN2O2S3 (±0.3 kcal/mol):

{"isomer": "NS(=O)(=O)[C@@]1(S)CCN([C@H](Cl)CC2CC2)CS1", "delta_h_relative_to_the_lowest_isomer_listed_kcal_per_mol": 0.0}
{"isomer": "NS(=O)(=O)[C@@]1(S)CCN([C@@H](Cl)CC2CC2)CS1", "delta_h_relative_to_the_lowest_isomer_listed_kcal_per_mol": 0.6}

C13H15NO2 (±0.7 kcal/mol):

{"isomer": "O=Cc1cccc(C(=O)NC2CCCC2)c1", "delta_h_relative_to_the_lowest_isomer_listed_kcal_per_mol": 0.0}
{"isomer": "Cc1cccc2c(N)cc(COCO)cc12", "delta_h_relative_to_the_lowest_isomer_listed_kcal_per_mol": 6.3}
{"isomer": "CC(C)(C)c1nocc1Oc1ccccc1", "delta_h_relative_to_the_lowest_isomer_listed_kcal_per_mol": 49.4}

C13H13Cl2N5O (±0.3 kcal/mol):

{"isomer": "CCNCC(=O)n1nc(Cl)c(/N=C/c2ccccc2Cl)n1", "delta_h_relative_to_the_lowest_isomer_listed_kcal_per_mol": 0.0}
{"isomer": "CCNCC(=O)n1nc(Cl)c(/N=C\\c2ccccc2Cl)n1", "delta_h_relative_to_the_lowest_isomer_listed_kcal_per_mol": 4.8}

C6H10O3 (±0.19 kcal/mol):

{"isomer": "CC(=O)OC/C=C\\CO", "delta_h_relative_to_the_lowest_isomer_listed_kcal_per_mol": 0.0}
{"isomer": "CC(=O)OC/C=C/CO", "delta_h_relative_to_the_lowest_isomer_listed_kcal_per_mol": 1.2}

C12H15NS (±0.6 kcal/mol):

{"isomer": "CC(C)(C)c1ccc2c(S)c[nH]c2c1", "delta_h_relative_to_the_lowest_isomer_listed_kcal_per_mol": 0.0}
{"isomer": "CSc1cc2cccc(C(C)C)c2[nH]1", "delta_h_relative_to_the_lowest_isomer_listed_kcal_per_mol": 1.8}
{"isomer": "C=C[C@@H](S/C=C\\CN)c1ccccc1", "delta_h_relative_to_the_lowest_isomer_listed_kcal_per_mol": 40.5}
{"isomer": "C=CC[C@@H](C=C)N/C=C\\c1cccs1", "delta_h_relative_to_the_lowest_isomer_listed_kcal_per_mol": 54.1}

C11H9NO5 (±0.7 kcal/mol):

{"isomer": "O=C(O)[C@@H]1C(=O)NC(=O)[C@H]1Oc1ccccc1", "delta_h_relative_to_the_lowest_isomer_listed_kcal_per_mol": 0.0}
{"isomer": "O=C(O)/C=C/C(=O)Cc1ccc([N+](=O)[O-])cc1", "delta_h_relative_to_the_lowest_isomer_listed_kcal_per_mol": 83.7}
{"isomer": "O=CCC(=O)/C=C(\\O)c1ccc([N+](=O)[O-])cc1", "delta_h_relative_to_the_lowest_isomer_listed_kcal_per_mol": 90.9}
{"isomer": "O=C/C(O)=C/C(=O)Cc1ccc([N+](=O)[O-])cc1", "delta_h_relative_to_the_lowest_isomer_listed_kcal_per_mol": 93.9}
{"isomer": "COC(=O)CC(=C=O)c1ccc([N+](=O)[O-])cc1", "delta_h_relative_to_the_lowest_isomer_listed_kcal_per_mol": 97.4}

C7H12O3S (±0.2 kcal/mol):

{"isomer": "CC(=O)C[C@@H]1C[C@H]1S(C)(=O)=O", "delta_h_relative_to_the_lowest_isomer_listed_kcal_per_mol": 0.0}
{"isomer": "CC(=O)C[C@@H]1C[C@@H]1S(C)(=O)=O", "delta_h_relative_to_the_lowest_isomer_listed_kcal_per_mol": 0.8}

C8H9N5O2S (±0.7 kcal/mol):

{"isomer": "NCc1nncc2ncc(S(N)(=O)=O)cc12", "delta_h_relative_to_the_lowest_isomer_listed_kcal_per_mol": 0.0}
{"isomer": "Cn1cc(NS(=O)(=O)c2ccncn2)cn1", "delta_h_relative_to_the_lowest_isomer_listed_kcal_per_mol": 3.4}
{"isomer": "Cn1nnc(S(=O)(=O)Nc2ccccc2)n1", "delta_h_relative_to_the_lowest_isomer_listed_kcal_per_mol": 14.3}
{"isomer": "O=[N+]([O-])[C@@]12Cc3nnncc3C[C@H]1NCS2", "delta_h_relative_to_the_lowest_isomer_listed_kcal_per_mol": 72.6}